## Computed enthalpies of isomers (isolated molecules, 298.15 K)

### C6H10F2O2 (±0.2 kcal/mol)

isomer: enthalpy above the lowest of these (kcal/mol)
OC[C@H]1C[C@H](C(F)F)CO1: 0.0
OC[C@H]1C[C@@H](C(F)F)CO1: 0.1

### C6H10N2O (±0.19 kcal/mol)

CC/C=C/C=N/C(N)=O: 0.0
CC/C=C\C=N\C(N)=O: 1.9
CC/C=C/C=N\C(N)=O: 3.2
CC/C=C\C=N/C(N)=O: 5.7

### C13H11F4NO3S2 (±0.3 kcal/mol)

C#C[C@]1(F)C[C@@H](OC(F)(F)F)S[C@@H]1S(=O)(=O)Nc1ccccc1: 0.0
C#C[C@]1(F)C[C@H](OC(F)(F)F)S[C@@H]1S(=O)(=O)Nc1ccccc1: 0.0
C#C[C@]1(F)C[C@H](OC(F)(F)F)S[C@H]1S(=O)(=O)Nc1ccccc1: 0.2
C#C[C@]1(F)C[C@@H](OC(F)(F)F)S[C@H]1S(=O)(=O)Nc1ccccc1: 0.6

### C8H10N2S (±0.5 kcal/mol)

c1ncc2c(n1)CCSCC2: 0.0
Nc1ccc(C/N=C/S)cc1: 10.3
CSc1ncc(C2CC2)cn1: 22.6
CSc1cnc(C2CC2)cn1: 24.1

### C5H10O2S2 (±0.4 kcal/mol)

O=CCSSCCCO: 0.0
CS(=O)(=O)C/C=C/CS: 9.5
CS/C=C\CS(C)(=O)=O: 10.0
C=CCSCS(C)(=O)=O: 11.6
CSC/C=C/S(C)(=O)=O: 13.8

### C5H8N2O4 (±0.2 kcal/mol)

NC[C@H](O)/C=C/C(=O)[N+](=O)[O-]: 0.0
NC[C@H](O)/C=C\C(=O)[N+](=O)[O-]: 1.2